**Deprotonation enthalpy by substituent, calculated (gas phase, 298.15 K, ±0.5 kcal/mol)**

substituent,molecule,product,deprotonation enthalpy (kcal/mol)
formyl,O=CCC(O)CCO,O=C[CH-]C(O)CCO,347.0
carboxy,O=C(O)CC(O)CCO,O=C(O)[CH-]C(O)CCO,353.5
nitro,O=[N+]([O-])CC(O)CCO,O=[N+]([O-])[CH-]C(O)CCO,341.1
acetyl,CC(=O)CC(O)CCO,CC(=O)[CH-]C(O)CCO,350.7
cyano,N#CCC(O)CCO,N#C[CH-]C(O)CCO,358.4
carbamoyl,NC(=O)CC(O)CCO,NC(=O)[CH-]C(O)CCO,360.7
methoxycarbonyl,COC(=O)CC(O)CCO,COC(=O)[CH-]C(O)CCO,358.0
methylsulfonyl,CS(=O)(=O)CC(O)CCO,CS(=O)(=O)[CH-]C(O)CCO,357.8